Bond strengths, computed (isolated molecules, 298.15 K, ±2 kJ/mol)

C=CCN1C=CNC=C1:

bond: radicals formed; bond dissociation enthalpy (kJ/mol)
C-H: [CH]=CCN1C=CNC=C1 + [H]; 462
C-H: C=[C]CN1C=CNC=C1 + [H]; 444
C-H: C=CCN1C=[C]NC=C1 + [H]; 409
C-H: C=CCN1[C]=CNC=C1 + [H]; 407
C-C: [CH]=C + [CH2]N1C=CNC=C1; 373
C-H: C=C[CH]N1C=CNC=C1 + [H]; 327
N-H: C=CCN1C=C[N]C=C1 + [H]; 254
C-N: [CH2]C=C + C1=CNC=C[N]1; 134

CS(=O)(=O)C1(NO)CC1:

C-H: CS(=O)(=O)C1(NO)[CH]C1 + [H]; 462
C-H: [CH2]S(=O)(=O)C1(NO)CC1 + [H]; 438
N-H: CS(=O)(=O)C1([N]O)CC1 + [H]; 354
C-N: CS(=O)(=O)[C]1CC1 + [NH]O; 343
C-S: C[S](=O)=O + ON[C]1CC1; 327
O-H: CS(=O)(=O)C1(N[O])CC1 + [H]; 326
C-S: [CH3] + O=[S](=O)C1(NO)CC1; 304
N-O: CS(=O)(=O)C1([NH])CC1 + [OH]; 253